Enthalpies of homolysis (calculated, isolated molecules, 298.15 K, some bonds left out, ±0.5 kcal/mol):

O=CCSCC(F)(F)F:

{"bond": "C-C", "radicals_formed": "[CH]=O (formyl radical) + [CH2]SCC(F)(F)F", "enthalpy_of_homolysis_kcal_per_mol": 77.1}
{"bond": "C-S", "radicals_formed": "[CH2]C=O + FC(F)(F)C[S]", "enthalpy_of_homolysis_kcal_per_mol": 67.5}
{"bond": "C-S", "radicals_formed": "O=CC[S] + [CH2]C(F)(F)F", "enthalpy_of_homolysis_kcal_per_mol": 75.5}
{"bond": "C-C", "radicals_formed": "[CH2]SCC=O + F[C](F)F", "enthalpy_of_homolysis_kcal_per_mol": 92.0}
{"bond": "C-F", "radicals_formed": "O=CCSC[C](F)F + [F] (fluorine atom)", "enthalpy_of_homolysis_kcal_per_mol": 125.8}
{"bond": "C-H", "radicals_formed": "O=[C]CSCC(F)(F)F + [H] (hydrogen atom)", "enthalpy_of_homolysis_kcal_per_mol": 89.7}
{"bond": "C-H", "radicals_formed": "O=C[CH]SCC(F)(F)F + [H] (hydrogen atom)", "enthalpy_of_homolysis_kcal_per_mol": 85.4}
{"bond": "C-H", "radicals_formed": "O=CCS[CH]C(F)(F)F + [H] (hydrogen atom)", "enthalpy_of_homolysis_kcal_per_mol": 96.3}

N#CCOC(=O)NCF:

{"bond": "C-C", "radicals_formed": "[C]#N + [CH2]OC(=O)NCF", "enthalpy_of_homolysis_kcal_per_mol": 114.3}
{"bond": "C-O", "radicals_formed": "[CH2]C#N + [O]C(=O)NCF", "enthalpy_of_homolysis_kcal_per_mol": 77.6}
{"bond": "C-O", "radicals_formed": "N#CC[O] + O=[C]NCF", "enthalpy_of_homolysis_kcal_per_mol": 100.8}
{"bond": "C-N", "radicals_formed": "N#CCO[C]=O + [NH]CF", "enthalpy_of_homolysis_kcal_per_mol": 103.3}
{"bond": "C-N", "radicals_formed": "N#CCOC([NH])=O + [CH2]F", "enthalpy_of_homolysis_kcal_per_mol": 102.8}
{"bond": "C-F", "radicals_formed": "[CH2]NC(=O)OCC#N + [F] (fluorine atom)", "enthalpy_of_homolysis_kcal_per_mol": 110.2}
{"bond": "C-H", "radicals_formed": "N#C[CH]OC(=O)NCF + [H] (hydrogen atom)", "enthalpy_of_homolysis_kcal_per_mol": 90.5}
{"bond": "N-H", "radicals_formed": "N#CCOC(=O)[N]CF + [H] (hydrogen atom)", "enthalpy_of_homolysis_kcal_per_mol": 111.6}
{"bond": "C-H", "radicals_formed": "N#CCOC(=O)N[CH]F + [H] (hydrogen atom)", "enthalpy_of_homolysis_kcal_per_mol": 100.3}

CS(=O)C#[N+][O-]:

{"bond": "C-S", "radicals_formed": "[CH3] (methyl radical) + O=[S]C#[N+][O-]", "enthalpy_of_homolysis_kcal_per_mol": 51.8}
{"bond": "C-S", "radicals_formed": "C[S]=O + [C]#[N+][O-]", "enthalpy_of_homolysis_kcal_per_mol": 52.1}
{"bond": "C-H", "radicals_formed": "[CH2]S(=O)C#[N+][O-] + [H] (hydrogen atom)", "enthalpy_of_homolysis_kcal_per_mol": 103.6}

CSc1nc(C#N)co1:

{"bond": "C-S", "radicals_formed": "[CH3] (methyl radical) + N#Cc1coc([S])n1", "enthalpy_of_homolysis_kcal_per_mol": 71.5}
{"bond": "C-S", "radicals_formed": "C[S] + N#Cc1co[c]n1", "enthalpy_of_homolysis_kcal_per_mol": 95.9}
{"bond": "C-C", "radicals_formed": "CSc1n[c]co1 + [C]#N", "enthalpy_of_homolysis_kcal_per_mol": 137.5}
{"bond": "C-H", "radicals_formed": "[CH2]Sc1nc(C#N)co1 + [H] (hydrogen atom)", "enthalpy_of_homolysis_kcal_per_mol": 96.8}
{"bond": "C-H", "radicals_formed": "CSc1nc(C#N)[c]o1 + [H] (hydrogen atom)", "enthalpy_of_homolysis_kcal_per_mol": 122.9}

NCc1cscc1Cl:

{"bond": "C-N", "radicals_formed": "[NH2] (amino radical) + [CH2]c1cscc1Cl", "enthalpy_of_homolysis_kcal_per_mol": 74.2}
{"bond": "C-C", "radicals_formed": "[CH2]N + Clc1[c]csc1", "enthalpy_of_homolysis_kcal_per_mol": 100.8}
{"bond": "C-Cl", "radicals_formed": "NCc1[c]csc1 + [Cl] (chlorine atom)", "enthalpy_of_homolysis_kcal_per_mol": 98.8}
{"bond": "N-H", "radicals_formed": "[NH]Cc1cscc1Cl + [H] (hydrogen atom)", "enthalpy_of_homolysis_kcal_per_mol": 101.1}
{"bond": "C-H", "radicals_formed": "N[CH]c1cscc1Cl + [H] (hydrogen atom)", "enthalpy_of_homolysis_kcal_per_mol": 83.8}
{"bond": "C-H", "radicals_formed": "NCc1[c]scc1Cl + [H] (hydrogen atom)", "enthalpy_of_homolysis_kcal_per_mol": 117.7}
{"bond": "C-H", "radicals_formed": "NCc1cs[c]c1Cl + [H] (hydrogen atom)", "enthalpy_of_homolysis_kcal_per_mol": 119.3}

C#Cc1cccc(F)n1:

{"bond": "C-C", "radicals_formed": "[C]#C + Fc1ccc[c]n1", "enthalpy_of_homolysis_kcal_per_mol": 134.1}
{"bond": "C-F", "radicals_formed": "C#Cc1ccc[c]n1 + [F] (fluorine atom)", "enthalpy_of_homolysis_kcal_per_mol": 126.0}
{"bond": "C-H", "radicals_formed": "C#Cc1[c]ccc(F)n1 + [H] (hydrogen atom)", "enthalpy_of_homolysis_kcal_per_mol": 115.4}
{"bond": "C-H", "radicals_formed": "C#Cc1c[c]cc(F)n1 + [H] (hydrogen atom)", "enthalpy_of_homolysis_kcal_per_mol": 113.2}
{"bond": "C-H", "radicals_formed": "C#Cc1cc[c]c(F)n1 + [H] (hydrogen atom)", "enthalpy_of_homolysis_kcal_per_mol": 115.4}

O=[N+]([O-])c1nnc[nH]1:

{"bond": "C-H", "radicals_formed": "O=[N+]([O-])c1nn[c][nH]1 + [H] (hydrogen atom)", "enthalpy_of_homolysis_kcal_per_mol": 119.9}
{"bond": "N-H", "radicals_formed": "O=[N+]([O-])C1=NN=C[N]1 + [H] (hydrogen atom)", "enthalpy_of_homolysis_kcal_per_mol": 108.3}
{"bond": "C-N", "radicals_formed": "O=[N+][O-] + [c]1nnc[nH]1", "enthalpy_of_homolysis_kcal_per_mol": 71.3}

NC(=O)CC=O:

{"bond": "C-N", "radicals_formed": "[NH2] (amino radical) + O=[C]CC=O", "enthalpy_of_homolysis_kcal_per_mol": 101.1}
{"bond": "C-C", "radicals_formed": "N[C]=O + [CH2]C=O", "enthalpy_of_homolysis_kcal_per_mol": 80.5}
{"bond": "C-C", "radicals_formed": "[CH2]C(N)=O + [CH]=O (formyl radical)", "enthalpy_of_homolysis_kcal_per_mol": 80.4}
{"bond": "N-H", "radicals_formed": "[NH]C(=O)CC=O + [H] (hydrogen atom)", "enthalpy_of_homolysis_kcal_per_mol": 114.3}
{"bond": "C-H", "radicals_formed": "NC(=O)[CH]C=O + [H] (hydrogen atom)", "enthalpy_of_homolysis_kcal_per_mol": 90.1}
{"bond": "C-H", "radicals_formed": "NC(=O)C[C]=O + [H] (hydrogen atom)", "enthalpy_of_homolysis_kcal_per_mol": 90.2}